# Enthalpies of isomers, computed (isolated molecules, 298.15 K, ±0.2 kcal/mol)

## C8H12F3OP

| isomer | relative enthalpy (kcal/mol) |
| --- | --- |
| C=C(CO/C=C/C(F)(F)F)P(C)C | 0.0 |
| C=C(CO/C=C\C(F)(F)F)P(C)C | 2.1 |

## C11H22Si

| isomer | relative enthalpy (kcal/mol) |
| --- | --- |
| CC[C@@H]1C=CCC[C@H]1[Si](C)(C)C | 0.0 |
| CC[C@@H]1C=CCC[C@@H]1[Si](C)(C)C | 0.7 |